Relaxed molecules, calculated positions (nm). Atoms in the order of the SMILES, hydrogens last

# Cc1ccc(CC(=O)/N=C\C(F)F)cc1

atom x y z
C1 -0.2725 -0.0113 0.2394
C2 -0.1421 0.0205 0.1721
C3 -0.1311 0.1275 0.0835
C4 -0.0115 0.1543 0.0179
C5 0.1008 0.0750 0.0398
C6 0.2291 0.0978 -0.0362
C7 0.2365 -0.0013 -0.1504
O8 0.3091 -0.0977 -0.1521
N9 0.1533 0.0321 -0.2592
C10 0.0464 -0.0311 -0.2837
C11 -0.0096 -0.1459 -0.2035
F12 -0.0177 -0.2543 -0.2847
F13 -0.1361 -0.1143 -0.1662
C14 0.0906 -0.0317 0.1291
C15 -0.0291 -0.0582 0.1944
H16 -0.3290 -0.0838 0.1807
H17 -0.2563 -0.0540 0.3382
H18 -0.3340 0.0779 0.2502
H19 -0.2172 0.1906 0.0653
H20 -0.0054 0.2377 -0.0509
H21 0.3159 0.0810 0.0271
H22 0.2320 0.1991 -0.0762
H23 -0.0130 -0.0031 -0.3704
H24 0.0481 -0.1718 -0.1151
H25 0.1772 -0.0941 0.1477
H26 -0.0348 -0.1411 0.2637

Bonds of each atom but hydrogen, with their lengths:
C1: C2 0.1501, H16 0.1091, H17 0.1088, H18 0.1089
C2: C1 0.1501, C3 0.1394, C15 0.1395
C3: C2 0.1394, C4 0.1390, H19 0.1083
C4: C3 0.1390, C5 0.1392, H20 0.1083
C5: C4 0.1392, C6 0.1509, C14 0.1395
C6: C5 0.1509, C7 0.1514, H21 0.1087, H22 0.1089
C7: C6 0.1514, O8 0.1207, N9 0.1410
O8: C7 0.1207
N9: C7 0.1410, C10 0.1266
C10: N9 0.1266, C11 0.1508, H23 0.1088
C11: C10 0.1508, F12 0.1357, F13 0.1356, H24 0.1087
F12: C11 0.1357
F13: C11 0.1356
C14: C5 0.1395, C15 0.1389, H25 0.1083
C15: C2 0.1395, C14 0.1389, H26 0.1082

N9=C10 Z: C7 and C11 on the same side

# C#CCc1ccc(NC(C)=O)o1

atom x y z
C1 -0.0820 -0.3244 -0.2857
C2 -0.1361 -0.2204 -0.2583
C3 -0.2012 -0.0936 -0.2238
C4 -0.1568 -0.0392 -0.0927
C5 -0.2193 -0.0158 0.0249
C6 -0.1212 0.0377 0.1155
C7 -0.0066 0.0420 0.0435
N8 0.1236 0.0816 0.0692
C9 0.1667 0.1308 0.1896
C10 0.3126 0.1677 0.1948
O11 0.0919 0.1445 0.2843
O12 -0.0246 -0.0035 -0.0829
H13 -0.0345 -0.4162 -0.3096
H14 -0.1819 -0.0209 -0.3030
H15 -0.3090 -0.1081 -0.2192
H16 -0.3231 -0.0350 0.0459
H17 -0.1329 0.0685 0.2175
H18 0.1891 0.0700 -0.0061
H19 0.3205 0.2755 0.2076
H20 0.3677 0.1382 0.1059
H21 0.3568 0.1204 0.2822

Bonds of each atom but hydrogen, with their lengths:
C1: C2 0.1204, H13 0.1061
C2: C1 0.1204, C3 0.1467
C3: C2 0.1467, C4 0.1487, H14 0.1092, H15 0.1089
C4: C3 0.1487, C5 0.1352, O12 0.1373
C5: C4 0.1352, C6 0.1439, H16 0.1076
C6: C5 0.1439, C7 0.1354, H17 0.1072
C7: C6 0.1354, N8 0.1385, O12 0.1355
N8: C7 0.1385, C9 0.1370, H18 0.1005
C9: N8 0.1370, C10 0.1506, O11 0.1215
C10: C9 0.1506, H19 0.1088, H20 0.1087, H21 0.1088
O11: C9 0.1215
O12: C4 0.1373, C7 0.1355

# Cc1ccc(-c2ccc(OC(F)(F)F)[nH]2)cc1

atom x y z
C1 -0.4729 -0.1129 -0.0327
C2 -0.3262 -0.0868 -0.0136
C3 -0.2619 0.0176 -0.0794
C4 -0.1258 0.0405 -0.0624
C5 -0.0499 -0.0402 0.0224
C6 0.0930 -0.0178 0.0419
C7 0.1939 -0.1041 0.0793
C8 0.3160 -0.0312 0.0829
C9 0.2842 0.0967 0.0471
O10 0.3612 0.2106 0.0406
C11 0.4294 0.2282 -0.0752
F12 0.5190 0.1325 -0.0962
F13 0.4922 0.3439 -0.0668
F14 0.3485 0.2310 -0.1810
N15 0.1507 0.1054 0.0215
C16 -0.1145 -0.1449 0.0892
C17 -0.2498 -0.1678 0.0707
H18 -0.4894 -0.2086 -0.0821
H19 -0.5188 -0.0353 -0.0936
H20 -0.5248 -0.1161 0.0631
H21 -0.3186 0.0816 -0.1459
H22 -0.0785 0.1202 -0.1184
H23 0.1818 -0.2091 0.0989
H24 0.4141 -0.0675 0.1074
H25 0.1019 0.1909 0.0018
H26 -0.0580 -0.2073 0.1571
H27 -0.2975 -0.2493 0.1236

Bonds of each atom but hydrogen, with their lengths:
C1: C2 0.1502, H18 0.1090, H19 0.1088, H20 0.1090
C2: C1 0.1502, C3 0.1392, C17 0.1397
C3: C2 0.1392, C4 0.1391, H21 0.1083
C4: C3 0.1391, C5 0.1395, H22 0.1083
C5: C4 0.1395, C6 0.1460, C16 0.1400
C6: C5 0.1460, C7 0.1379, N15 0.1376
C7: C6 0.1379, C8 0.1423, H23 0.1075
C8: C7 0.1423, C9 0.1366, H24 0.1074
C9: C8 0.1366, O10 0.1376, N15 0.1362
O10: C9 0.1376, C11 0.1355
C11: O10 0.1355, F12 0.1328, F13 0.1319, F14 0.1332
F12: C11 0.1328
F13: C11 0.1319
F14: C11 0.1332
N15: C6 0.1376, C9 0.1362, H25 0.1004
C16: C5 0.1400, C17 0.1385, H26 0.1081
C17: C2 0.1397, C16 0.1385, H27 0.1082

# O=C[C@H](/C=C/C1CCC1)Oc1ccccc1

atom x y z
O1 0.0030 0.2840 -0.3544
C2 -0.0192 0.2736 -0.2366
C3 0.0511 0.1720 -0.1482
C4 -0.0087 0.0368 -0.1758
C5 -0.0795 -0.0330 -0.0869
C6 -0.1402 -0.1658 -0.1131
C7 -0.1051 -0.2827 -0.0173
C8 -0.2511 -0.3311 -0.0296
C9 -0.2888 -0.1885 -0.0748
O10 0.0319 0.2169 -0.0157
C11 0.1162 0.1707 0.0815
C12 0.2123 0.0720 0.0619
C13 0.2930 0.0335 0.1687
C14 0.2780 0.0912 0.2940
C15 0.1806 0.1893 0.3126
C16 0.1001 0.2291 0.2071
H17 -0.0946 0.3353 -0.1847
H18 0.1573 0.1736 -0.1747
H19 0.0065 -0.0002 -0.2765
H20 -0.0932 0.0076 0.0129
H21 -0.1232 -0.1962 -0.2166
H22 -0.0250 -0.3498 -0.0469
H23 -0.0847 -0.2445 0.0828
H24 -0.2995 -0.3708 0.0594
H25 -0.2622 -0.4025 -0.1110
H26 -0.3156 -0.1261 0.0105
H27 -0.3634 -0.1762 -0.1530
H28 0.2236 0.0237 -0.0340
H29 0.3676 -0.0430 0.1531
H30 0.3407 0.0603 0.3762
H31 0.1676 0.2351 0.4096
H32 0.0246 0.3054 0.2195

Bonds of each atom but hydrogen, with their lengths:
O1: C2 0.1203
C2: O1 0.1203, C3 0.1519, H17 0.1104
C3: C2 0.1519, C4 0.1504, O10 0.1412, H18 0.1095
C4: C3 0.1504, C5 0.1334, H19 0.1084
C5: C4 0.1334, C6 0.1483, H20 0.1086
C6: C5 0.1483, C7 0.1552, C9 0.1551, H21 0.1092
C7: C6 0.1552, C8 0.1543, H22 0.1086, H23 0.1091
C8: C7 0.1543, C9 0.1543, H24 0.1088, H25 0.1088
C9: C6 0.1551, C8 0.1543, H26 0.1090, H27 0.1088
O10: C3 0.1412, C11 0.1367
C11: O10 0.1367, C12 0.1391, C16 0.1394
C12: C11 0.1391, C13 0.1393, H28 0.1080
C13: C12 0.1393, C14 0.1388, H29 0.1080
C14: C13 0.1388, C15 0.1395, H30 0.1079
C15: C14 0.1395, C16 0.1385, H31 0.1081
C16: C11 0.1394, C15 0.1385, H32 0.1081

C3 [C@H]: H18, C4, O10 anticlockwise seen from C2
C4=C5 E: C3 and C6 on opposite sides

# CC[C@H]1C[C@H]1/C=C\OC(C)=O

atom x y z
C1 0.0606 0.0509 -0.2969
C2 -0.0881 0.0586 -0.2656
C3 -0.1148 0.1276 -0.1344
C4 -0.2368 0.0964 -0.0539
C5 -0.1007 0.0544 -0.0024
C6 -0.0657 -0.0883 0.0015
C7 0.0159 -0.1449 0.0901
O8 0.0753 -0.0673 0.1883
C9 0.1594 -0.1304 0.2745
C10 0.2122 -0.0333 0.3754
O11 0.1854 -0.2475 0.2689
H12 0.1132 -0.0056 -0.2200
H13 0.0787 0.0026 -0.3929
H14 0.1044 0.1506 -0.3007
H15 -0.1311 -0.0418 -0.2640
H16 -0.1403 0.1125 -0.3449
H17 -0.0813 0.2306 -0.1312
H18 -0.2878 0.1764 -0.0023
H19 -0.3009 0.0174 -0.0905
H20 -0.0607 0.1129 0.0792
H21 -0.1094 -0.1547 -0.0718
H22 0.0408 -0.2497 0.0934
H23 0.1303 0.0006 0.4386
H24 0.2877 -0.0819 0.4360
H25 0.2536 0.0538 0.3253

Bonds of each atom but hydrogen, with their lengths:
C1: C2 0.1522, H12 0.1090, H13 0.1090, H14 0.1090
C2: C1 0.1522, C3 0.1506, H15 0.1092, H16 0.1092
C3: C2 0.1506, C4 0.1495, C5 0.1516, H17 0.1084
C4: C3 0.1495, C5 0.1515, H18 0.1080, H19 0.1081
C5: C3 0.1516, C4 0.1515, C6 0.1470, H20 0.1081
C6: C5 0.1470, C7 0.1331, H21 0.1081
C7: C6 0.1331, O8 0.1385, H22 0.1078
O8: C7 0.1385, C9 0.1360
C9: O8 0.1360, C10 0.1497, O11 0.1201
C10: C9 0.1497, H23 0.1089, H24 0.1083, H25 0.1087
O11: C9 0.1201

C6=C7 Z: C5 and O8 on the same side

# C[Si](C)(C)CO/C=C\S(C)(=O)=O

atom x y z
C1 -0.1731 0.2945 -0.1276
Si2 -0.0829 0.1600 -0.0346
C3 -0.1681 0.1169 0.1249
C4 0.0948 0.2059 -0.0034
C5 -0.0851 0.0054 -0.1452
O6 -0.0155 -0.1028 -0.0785
C7 0.1127 -0.1195 -0.1113
C8 0.2011 -0.1774 -0.0292
S9 0.1640 -0.2174 0.1369
C10 0.0384 -0.3409 0.1262
O11 0.2818 -0.2779 0.1916
O12 0.1061 -0.1028 0.2012
H13 -0.1757 0.3863 -0.0686
H14 -0.2762 0.2662 -0.1489
H15 -0.1242 0.3175 -0.2224
H16 -0.1704 0.2028 0.1920
H17 -0.1138 0.0366 0.1750
H18 -0.2710 0.0846 0.1083
H19 0.1005 0.2986 0.0539
H20 0.1502 0.2209 -0.0962
H21 0.1445 0.1280 0.0547
H22 -0.1866 -0.0308 -0.1621
H23 -0.0395 0.0226 -0.2432
H24 0.1418 -0.0867 -0.2108
H25 0.3023 -0.1978 -0.0602
H26 0.0791 -0.4281 0.0759
H27 -0.0466 -0.2994 0.0728
H28 0.0115 -0.3650 0.2289

Bonds of each atom but hydrogen, with their lengths:
C1: Si2 0.1867, H13 0.1092, H14 0.1090, H15 0.1091
Si2: C1 0.1867, C3 0.1859, C4 0.1862, C5 0.1901
C3: Si2 0.1859, H16 0.1090, H17 0.1091, H18 0.1091
C4: Si2 0.1862, H19 0.1091, H20 0.1091, H21 0.1092
C5: Si2 0.1901, O6 0.1449, H22 0.1091, H23 0.1094
O6: C5 0.1449, C7 0.1334
C7: O6 0.1334, C8 0.1338, H24 0.1087
C8: C7 0.1338, S9 0.1748, H25 0.1078
S9: C8 0.1748, C10 0.1765, O11 0.1433, O12 0.1436
C10: S9 0.1765, H26 0.1086, H27 0.1086, H28 0.1089
O11: S9 0.1433
O12: S9 0.1436

C7=C8 Z: O6 and S9 on the same side

# CC(C)(C)[C@@H]1CC[C@H](C(F)F)CC1

atom x y z
C1 0.2032 0.0490 -0.2016
C2 0.1564 0.0782 -0.0588
C3 0.0980 0.2196 -0.0543
C4 0.2793 0.0731 0.0322
C5 0.0538 -0.0291 -0.0143
C6 -0.0688 -0.0387 -0.1055
C7 -0.1628 -0.1517 -0.0635
C8 -0.2080 -0.1398 0.0820
C9 -0.3037 -0.0245 0.1006
F10 -0.4143 -0.0424 0.0231
F11 -0.3470 -0.0200 0.2298
C12 -0.0863 -0.1265 0.1735
C13 0.0074 -0.0136 0.1309
H14 0.2847 0.1163 -0.2285
H15 0.1236 0.0634 -0.2745
H16 0.2398 -0.0534 -0.2105
H17 0.0675 0.2476 0.0465
H18 0.1733 0.2915 -0.0870
H19 0.0121 0.2299 -0.1205
H20 0.3207 -0.0278 0.0363
H21 0.3569 0.1396 -0.0063
H22 0.2566 0.1049 0.1338
H23 0.1064 -0.1254 -0.0211
H24 -0.0384 -0.0559 -0.2087
H25 -0.1227 0.0564 -0.1047
H26 -0.2495 -0.1554 -0.1295
H27 -0.1104 -0.2469 -0.0744
H28 -0.2649 -0.2288 0.1098
H29 -0.2627 0.0735 0.0767
H30 -0.0315 -0.2210 0.1701
H31 -0.1185 -0.1122 0.2767
H32 -0.0428 0.0827 0.1431
H33 0.0929 -0.0124 0.1984

Bonds of each atom but hydrogen, with their lengths:
C1: C2 0.1531, H14 0.1091, H15 0.1089, H16 0.1091
C2: C1 0.1531, C3 0.1531, C4 0.1530, C5 0.1550
C3: C2 0.1531, H17 0.1090, H18 0.1091, H19 0.1089
C4: C2 0.1530, H20 0.1091, H21 0.1092, H22 0.1089
C5: C2 0.1550, C6 0.1531, C13 0.1532, H23 0.1099
C6: C5 0.1531, C7 0.1529, H24 0.1090, H25 0.1093
C7: C6 0.1529, C8 0.1528, H26 0.1090, H27 0.1092
C8: C7 0.1528, C9 0.1510, C12 0.1528, H28 0.1092
C9: C8 0.1510, F10 0.1362, F11 0.1363, H29 0.1089
F10: C9 0.1362
F11: C9 0.1363
C12: C8 0.1528, C13 0.1528, H30 0.1093, H31 0.1090
C13: C5 0.1532, C12 0.1528, H32 0.1093, H33 0.1089

C8 [C@H]: H28, C9, C12 anticlockwise seen from C7